Conformers, calculated (gas phase, atoms numbered as in the SMILES, hydrogens last, ±0.1 kcal/mol)

**SCC=C=Cc1cccs1**

conformer: shape, energy above the lowest (kcal/mol)
1: H11-S1-C2-C3 -59°; S1-C2-C3-C4 113°; C4-C5-C6-C7 -178°, 0.00
2: H11-S1-C2-C3 -61°; S1-C2-C3-C4 115°; C4-C5-C6-C7 -5°, 1.17
3: H11-S1-C2-C3 -67°; S1-C2-C3-C4 -116°; C4-C5-C6-C7 179°, 1.26
4: H11-S1-C2-C3 167°; S1-C2-C3-C4 112°; C4-C5-C6-C7 7°, 2.26
5: H11-S1-C2-C3 65°; S1-C2-C3-C4 112°; C4-C5-C6-C7 -1°, 2.27

**C[C@@H](CN)c1c(P(C)C)c(F)c(P(C)C)c2c(Cl)ncnc12**

1: C1-C2-C3-N4 -178°; C2-C3-N4-H29 170°; C1-C2-C5-C6 118°; C5-C6-P7-C8 117°; C10-C12-P13-C14 32°, 0.00
2: C1-C2-C3-N4 -174°; C2-C3-N4-H29 -64°; C1-C2-C5-C6 117°; C5-C6-P7-C8 125°; C10-C12-P13-C14 31°, 0.45
3: C1-C2-C3-N4 -71°; C2-C3-N4-H29 -72°; C1-C2-C5-C6 112°; C5-C6-P7-C8 131°; C10-C12-P13-C14 -31°, 0.56
4: C1-C2-C3-N4 73°; C2-C3-N4-H29 -49°; C1-C2-C5-C6 139°; C5-C6-P7-C8 128°; C10-C12-P13-C14 -31°, 2.40
5: C1-C2-C3-N4 -59°; C2-C3-N4-H29 76°; C1-C2-C5-C6 -66°; C5-C6-P7-C8 129°; C10-C12-P13-C14 -30°, 2.47

**O=[N+]([O-])[C@@H]1CCC[C@H](CO)O1**

1: O1-N2-C4-C5 105°; C7-C8-C9-O10 179°; C8-C9-O10-H22 56°; N2 on C4 equatorial; C9 on C8 equatorial, 0.00
2: O1-N2-C4-C5 -81°; C7-C8-C9-O10 -61°; C8-C9-O10-H22 -57°; N2 on C4 equatorial; C9 on C8 equatorial, 0.03
3: O1-N2-C4-C5 125°; C7-C8-C9-O10 -54°; C8-C9-O10-H22 -46°; hydrogen bond O10-H···O1 2.29 Å, 0.78
4: O1-N2-C4-C5 96°; C7-C8-C9-O10 61°; C8-C9-O10-H22 80°; N2 on C4 equatorial; C9 on C8 equatorial, 2.40
5: O1-N2-C4-C5 96°; C7-C8-C9-O10 64°; C8-C9-O10-H22 -82°; N2 on C4 equatorial; C9 on C8 equatorial, 2.57